## Calculated reaction enthalpies from bond strengths (gas phase, 298.15 K, bond dissociation enthalpies in kJ/mol, from a machine-learned potential, ±2 kJ/mol)

O=C[SiH2]Cc1ccc(F)cc1 + N -> Nc1ccc(F)cc1 + C[SiH2]C=O; broken C-C in O=C[SiH2]Cc1ccc(F)cc1 428.4, N-H in N 448.6; formed C-N in Nc1ccc(F)cc1 434.2, C-H in C[SiH2]C=O 425.2; ΔH 877.0 - 859.4 = 17.6 kJ/mol

O=[N+]([O-])C[SiH2]c1ccco1 + ClCl -> O=[N+]([O-])C[SiH2]c1cc(Cl)co1 + Cl; broken C-H in O=[N+]([O-])C[SiH2]c1ccco1 503.0, Cl-Cl in ClCl 242.0; formed C-Cl in O=[N+]([O-])C[SiH2]c1cc(Cl)co1 420.0, H-Cl in Cl 431.1; ΔH 745.0 - 851.1 = -106.1 kJ/mol